## Calculated enthalpies of isomers of C6H9F3O3S (isolated molecules, 298.15 K, machine-learned potential, ±0.02 eV)

isomer,enthalpy above the lowest of these (eV)
COCCOC(=S)COC(F)(F)F,1.403
C[S@](=O)C[C@@H](CC=O)OC(F)(F)F,1.153
COCCC(=O)SCOC(F)(F)F,0.797
OCCCC(=S)OCOC(F)(F)F,0.797
CS(=O)(=O)[C@H]1CO[C@H](C(F)(F)F)C1,0.676
CS(=O)(=O)[C@H]1OCC[C@@H]1C(F)(F)F,0.618
CS(=O)(=O)[C@H]1C[C@H](C(F)(F)F)CO1,0.562
CC(=O)O[C@H](C[S@@](C)=O)C(F)(F)F,0.515
CSCC(=O)C[C@H](O)OC(F)(F)F,0.148
C[C@H](CS)OC(=O)COC(F)(F)F,0.000